**Electron affinities of radicals, computed (isolated molecules, 298.15 K, ±0.6 kcal/mol)**

| radical | anion | electron affinity (kcal/mol) |
| --- | --- | --- |
| [CH2]C(=O)Nc1ccc2cnc(O)nc2c1 | [CH2-]C(=O)Nc1ccc2cnc(O)nc2c1 | 56.2 |
| CC(=O)[N]c1ccc2cnc(O)nc2c1 | CC(=O)[N-]c1ccc2cnc(O)nc2c1 | 74.6 |
| CC(=O)Nc1ccc2cnc([O])nc2c1 | CC(=O)Nc1ccc2cnc([O-])nc2c1 | 76.4 |